Computed bond strengths (isolated molecules, 298.15 K, ±2 kJ/mol)

CSc1cc2ccc(S(C)(=O)=O)cc2o1:

bond: radicals formed; bond dissociation enthalpy (kJ/mol)
C-S: [CH3] + CS(=O)(=O)c1ccc2cc([S])oc2c1; 262.6
C-S: CSc1cc2ccc([S](=O)=O)cc2o1 + [CH3]; 299.9
C-S: CSc1cc2cc[c]cc2o1 + C[S](=O)=O; 350.6
C-S: C[S] + CS(=O)(=O)c1ccc2c[c]oc2c1; 394.1
C-H: [CH2]Sc1cc2ccc(S(C)(=O)=O)cc2o1 + [H]; 400.9
C-H: [CH2]S(=O)(=O)c1ccc2cc(SC)oc2c1 + [H]; 435.4
C-H: CSc1cc2[c]cc(S(C)(=O)=O)cc2o1 + [H]; 477.0
C-H: CSc1cc2c[c]c(S(C)(=O)=O)cc2o1 + [H]; 480.8
C-H: CSc1cc2ccc(S(C)(=O)=O)[c]c2o1 + [H]; 489.1
C-H: CSc1[c]c2ccc(S(C)(=O)=O)cc2o1 + [H]; 505.5

CSc1cc2ccc(S)cc2o1:

C-S: [CH3] + [S]c1cc2ccc(S)cc2o1; 250.2
S-H: CSc1cc2ccc([S])cc2o1 + [H]; 327.1
C-S: CSc1cc2cc[c]cc2o1 + [SH]; 366.5
C-S: C[S] + Sc1ccc2c[c]oc2c1; 393.5
C-H: [CH2]Sc1cc2ccc(S)cc2o1 + [H]; 400.6
C-H: CSc1cc2c[c]c(S)cc2o1 + [H]; 474.1
C-H: CSc1cc2[c]cc(S)cc2o1 + [H]; 474.8
C-H: CSc1cc2ccc(S)[c]c2o1 + [H]; 481.9
C-H: CSc1[c]c2ccc(S)cc2o1 + [H]; 504.3